## Calculated conformers (isolated molecules, atoms numbered as in the SMILES, hydrogens last, ±0.4 kJ/mol)

### OC[C@H](Cc1ccc(F)cc1)C(F)F

{"conformer": "1", "shape": "H15-O1-C2-C3 174°; O1-C2-C3-C4 58°; C2-C3-C4-C5 59°; C3-C4-C5-C6 79°; C2-C3-C12-F13 -59°", "delta_e_kj_per_mol": 0.00}
{"conformer": "2", "shape": "H15-O1-C2-C3 -168°; O1-C2-C3-C4 -54°; C2-C3-C4-C5 -62°; C3-C4-C5-C6 88°; C2-C3-C12-F13 -61°", "delta_e_kj_per_mol": 3.64}
{"conformer": "3", "shape": "H15-O1-C2-C3 -62°; O1-C2-C3-C4 -160°; C2-C3-C4-C5 179°; C3-C4-C5-C6 -75°; C2-C3-C12-F13 -53°", "delta_e_kj_per_mol": 4.11}
{"conformer": "4", "shape": "H15-O1-C2-C3 -179°; O1-C2-C3-C4 -64°; C2-C3-C4-C5 175°; C3-C4-C5-C6 106°; C2-C3-C12-F13 61°", "delta_e_kj_per_mol": 4.89}
{"conformer": "5", "shape": "H15-O1-C2-C3 -57°; O1-C2-C3-C4 -159°; C2-C3-C4-C5 -64°; C3-C4-C5-C6 88°; C2-C3-C12-F13 -59°", "delta_e_kj_per_mol": 6.72}

### OC[C@H](Cc1ccc(F)cc1)c1ccccc1

{"conformer": "1", "shape": "H18-O1-C2-C3 -57°; O1-C2-C3-C4 -177°; C2-C3-C4-C5 173°; C3-C4-C5-C6 -86°; C2-C3-C12-C13 -124°", "delta_e_kj_per_mol": 0.00}
{"conformer": "2", "shape": "H18-O1-C2-C3 65°; O1-C2-C3-C4 60°; C2-C3-C4-C5 65°; C3-C4-C5-C6 81°; C2-C3-C12-C13 87°", "delta_e_kj_per_mol": 1.05}
{"conformer": "3", "shape": "H18-O1-C2-C3 -57°; O1-C2-C3-C4 -177°; C2-C3-C4-C5 63°; C3-C4-C5-C6 -105°; C2-C3-C12-C13 66°", "delta_e_kj_per_mol": 3.49}
{"conformer": "4", "shape": "H18-O1-C2-C3 -177°; O1-C2-C3-C4 -59°; C2-C3-C4-C5 -62°; C3-C4-C5-C6 -88°; C2-C3-C12-C13 38°", "delta_e_kj_per_mol": 3.59}
{"conformer": "5", "shape": "H18-O1-C2-C3 -72°; O1-C2-C3-C4 -61°; C2-C3-C4-C5 171°; C3-C4-C5-C6 90°; C2-C3-C12-C13 -125°", "delta_e_kj_per_mol": 3.92}

### OC[C@H](Cc1ccccc1)CC1CCC1

{"conformer": "1", "shape": "H16-O1-C2-C3 -177°; O1-C2-C3-C4 64°; C2-C3-C4-C5 60°; C3-C4-C5-C6 73°; C2-C3-C11-C12 -62°", "delta_e_kj_per_mol": 0.00}
{"conformer": "2", "shape": "H16-O1-C2-C3 179°; O1-C2-C3-C4 60°; C2-C3-C4-C5 59°; C3-C4-C5-C6 -99°; C2-C3-C11-C12 -172°", "delta_e_kj_per_mol": 0.57}
{"conformer": "3", "shape": "H16-O1-C2-C3 -176°; O1-C2-C3-C4 63°; C2-C3-C4-C5 57°; C3-C4-C5-C6 -103°; C2-C3-C11-C12 -61°", "delta_e_kj_per_mol": 1.31}
{"conformer": "4", "shape": "H16-O1-C2-C3 66°; O1-C2-C3-C4 61°; C2-C3-C4-C5 65°; C3-C4-C5-C6 -98°; C2-C3-C11-C12 -160°", "delta_e_kj_per_mol": 4.15}
{"conformer": "5", "shape": "H16-O1-C2-C3 -179°; O1-C2-C3-C4 -62°; C2-C3-C4-C5 169°; C3-C4-C5-C6 112°; C2-C3-C11-C12 -72°", "delta_e_kj_per_mol": 4.65}

### OC[C@H](Cc1ccccc1)Cc1ccc(F)cc1

{"conformer": "1", "shape": "H19-O1-C2-C3 -177°; O1-C2-C3-C4 61°; C2-C3-C4-C5 61°; C3-C4-C5-C6 -102°; C2-C3-C11-C12 -173°", "delta_e_kj_per_mol": 0.00}
{"conformer": "2", "shape": "H19-O1-C2-C3 66°; O1-C2-C3-C4 179°; C2-C3-C4-C5 175°; C3-C4-C5-C6 -50°; C2-C3-C11-C12 61°", "delta_e_kj_per_mol": 1.04}
{"conformer": "3", "shape": "H19-O1-C2-C3 169°; O1-C2-C3-C4 -180°; C2-C3-C4-C5 61°; C3-C4-C5-C6 -108°; C2-C3-C11-C12 61°", "delta_e_kj_per_mol": 1.19}
{"conformer": "4", "shape": "H19-O1-C2-C3 88°; O1-C2-C3-C4 63°; C2-C3-C4-C5 63°; C3-C4-C5-C6 79°; C2-C3-C11-C12 -52°", "delta_e_kj_per_mol": 1.44}

### OC[C@H](Cc1ccccc1)OC(F)(F)F

{"conformer": "1", "shape": "H16-O1-C2-C3 64°; O1-C2-C3-C4 55°; C2-C3-C4-C5 63°; C3-C4-C5-C6 -92°; C2-C3-O11-C12 -114°", "delta_e_kj_per_mol": 0.00}
{"conformer": "2", "shape": "H16-O1-C2-C3 -60°; O1-C2-C3-C4 -178°; C2-C3-C4-C5 68°; C3-C4-C5-C6 -103°; C2-C3-O11-C12 -137°", "delta_e_kj_per_mol": 2.17}
{"conformer": "3", "shape": "H16-O1-C2-C3 71°; O1-C2-C3-C4 57°; C2-C3-C4-C5 64°; C3-C4-C5-C6 -96°; C2-C3-O11-C12 -61°", "delta_e_kj_per_mol": 3.75}
{"conformer": "4", "shape": "H16-O1-C2-C3 63°; O1-C2-C3-C4 58°; C2-C3-C4-C5 177°; C3-C4-C5-C6 91°; C2-C3-O11-C12 -106°", "delta_e_kj_per_mol": 3.80}
{"conformer": "5", "shape": "H16-O1-C2-C3 -174°; O1-C2-C3-C4 -64°; C2-C3-C4-C5 173°; C3-C4-C5-C6 90°; C2-C3-O11-C12 -105°", "delta_e_kj_per_mol": 7.78}

### OC[C@H](Cc1ccco1)c1ccc(Cl)cc1

{"conformer": "1", "shape": "H17-O1-C2-C3 83°; O1-C2-C3-C4 -52°; C2-C3-C4-C5 -54°; C3-C4-C5-C6 -101°; C2-C3-C10-C11 -129°", "delta_e_kj_per_mol": 0.00}
{"conformer": "2", "shape": "H17-O1-C2-C3 -59°; O1-C2-C3-C4 -177°; C2-C3-C4-C5 61°; C3-C4-C5-C6 -119°; C2-C3-C10-C11 62°", "delta_e_kj_per_mol": 2.51}
{"conformer": "3", "shape": "H17-O1-C2-C3 -62°; O1-C2-C3-C4 -172°; C2-C3-C4-C5 -72°; C3-C4-C5-C6 -107°; C2-C3-C10-C11 -129°", "delta_e_kj_per_mol": 2.87}
{"conformer": "4", "shape": "H17-O1-C2-C3 -177°; O1-C2-C3-C4 -60°; C2-C3-C4-C5 178°; C3-C4-C5-C6 114°; C2-C3-C10-C11 -123°", "delta_e_kj_per_mol": 4.15}
{"conformer": "5", "shape": "H17-O1-C2-C3 -59°; O1-C2-C3-C4 -177°; C2-C3-C4-C5 57°; C3-C4-C5-C6 87°; C2-C3-C10-C11 62°", "delta_e_kj_per_mol": 4.85}